Bonds broken and formed (calculated, gas phase, 298.15 K, bond dissociation enthalpies in kcal/mol, ±0.5 kcal/mol)

O=C=NCCCO + hydrogen peroxide (OO) → O=C=NCC(O)CO + water (O); broken C-H in O=C=NCCCO 100.8, O-O in hydrogen peroxide (OO) 50.1; formed C-O in O=C=NCC(O)CO 98.1, H-O in water (O) 118.6; ΔH 150.9 - 216.7 = -65.8 kcal/mol